Vibrations (computed, gas phase, harmonic)

**NC[C@@H](O)CC(N)=O, C4H10N2O2**

Frequencies (harmonic, cm-1): 49, 96, 126, 223, 257, 278, 337, 403, 444, 499, 534, 552, 616, 652, 756, 824, 850, 913, 927, 991, 1040, 1086, 1100, 1159, 1188, 1239, 1290, 1324, 1347, 1384, 1396, 1420, 1468, 1472, 1502, 1630, 1662, 1762, 2987, 3025, 3067, 3095, 3133, 3517, 3561, 3606, 3705, 3710
Zero-point energy: 407.9 kJ/mol
Entropy at 298.15 K (vibrations below 60 cm^-1 counted as 60): 384.7 J/(mol K)
Rotational constants (GHz): 3.385, 1.294, 1.180

**C#C[C@@H]1C[N@]1F, C4H4FN**

Frequencies (harmonic, cm-1): 148, 187, 338, 405, 532, 619, 643, 676, 735, 762, 878, 981, 1044, 1106, 1131, 1172, 1235, 1390, 1480, 2189, 3156, 3184, 3263, 3466
Zero-point energy: 183.7 kJ/mol
Entropy at 298.15 K (vibrations below 60 cm^-1 counted as 60): 315.5 J/(mol K)
Rotational constants (GHz): 6.894, 3.069, 2.424

**N#Cc1ccc([C@@H]2CO2)[nH]1, C7H6N2O**

Frequencies (harmonic, cm-1): 75, 107, 120, 185, 212, 391, 444, 482, 537, 560, 572, 650, 687, 696, 796, 854, 876, 889, 982, 1000, 1041, 1063, 1101, 1156, 1174, 1198, 1258, 1273, 1316, 1386, 1438, 1484, 1525, 1537, 1624, 2276, 3117, 3160, 3218, 3257, 3272, 3648
Zero-point energy: 314.8 kJ/mol
Entropy at 298.15 K (vibrations below 60 cm^-1 counted as 60): 382.6 J/(mol K)
Rotational constants (GHz): 3.133, 0.832, 0.687

**CSc1cc(C(=O)N[C@@H]2CCCC[C@H]2F)n(C(N)N)n1, C12H20FN5OS**

Frequencies (harmonic, cm-1): 22, 26, 34, 51, 75, 93, 110, 120, 131, 146, 166, 174, 188, 213, 241, 276, 283, 288, 325, 328, 359, 391, 396, 419, 441, 446, 460, 486, 514, 546, 565, 605, 667, 678, 717, 737, 746, 788, 804, 828, 848, 865, 874, 908, 926, 933, 951, 974, 983, 983, 1004, 1030, 1061, 1073, 1082, 1100, 1112, 1124, 1150, 1155, 1164, 1187, 1214, 1240, 1263, 1275, 1277, 1301, 1327, 1335, 1345, 1356, 1357, 1372, 1374, 1386, 1390, 1400, 1402, 1422, 1428, 1447, 1467, 1475, 1488, 1493, 1495, 1500, 1511, 1566, 1624, 1649, 1677, 1727, 3022, 3025, 3026, 3034, 3044, 3057, 3058, 3087, 3090, 3101, 3105, 3105, 3153, 3157, 3277, 3421, 3485, 3498, 3574, 3582
Zero-point energy: 878.4 kJ/mol
Entropy at 298.15 K (vibrations below 60 cm^-1 counted as 60): 614.8 J/(mol K)
Rotational constants (GHz): 0.699, 0.147, 0.128